## Calculated bond dissociation enthalpies (gas phase, 298.15 K, ±0.5 kcal/mol)

### CC(=O)Nc1ccc2cc(O)oc2c1

bond: radicals formed; bond dissociation enthalpy (kcal/mol)
C-H: CC(=O)Nc1ccc2[c]c(O)oc2c1 + [H]; 121.8
C-O: CC(=O)Nc1ccc2c[c]oc2c1 + [OH]; 119.5
C-H: CC(=O)Nc1[c]c2oc(O)cc2cc1 + [H]; 115.4
C-H: CC(=O)Nc1c[c]c2cc(O)oc2c1 + [H]; 113.6
C-H: CC(=O)Nc1[c]cc2cc(O)oc2c1 + [H]; 113.3
C-N: CC([NH])=O + Oc1cc2cc[c]cc2o1; 109.9
C-H: [CH2]C(=O)Nc1ccc2cc(O)oc2c1 + [H]; 97.7
N-H: CC(=O)[N]c1ccc2cc(O)oc2c1 + [H]; 93.1
C-C: [CH3] + O=[C]Nc1ccc2cc(O)oc2c1; 87.8
C-N: C[C]=O + [NH]c1ccc2cc(O)oc2c1; 80.3
O-H: CC(=O)Nc1ccc2cc([O])oc2c1 + [H]; 66.7

### CS(=O)C1CCC(C(F)F)CC1

C-F: CS(=O)C1CCC([CH]F)CC1 + [F]; 121.4
C-H: CS(=O)C1CCC([C](F)F)CC1 + [H]; 101.4
C-H: [CH2]S(=O)C1CCC(C(F)F)CC1 + [H]; 100.3
C-H: CS(=O)C1C[CH]C(C(F)F)CC1 + [H]; 99.7
C-H: CS(=O)C1CC[C](C(F)F)CC1 + [H]; 98.9
C-H: CS(=O)C1[CH]CC(C(F)F)CC1 + [H]; 96.6
C-H: CS(=O)[C]1CCC(C(F)F)CC1 + [H]; 96.0
C-C: CS(=O)C1CC[CH]CC1 + F[CH]F; 95.4
C-S: [CH3] + O=[S]C1CCC(C(F)F)CC1; 53.9
C-S: C[S]=O + FC(F)C1CC[CH]CC1; 53.8

### C#Cc1ccc2cccc([N+](=O)[O-])c2c1

C-C: [C]#C + O=[N+]([O-])c1cccc2cc[c]cc12; 139.6
C-H: [C]#Cc1ccc2cccc([N+](=O)[O-])c2c1 + [H]; 131.6
C-H: C#Cc1ccc2cc[c]c([N+](=O)[O-])c2c1 + [H]; 115.3
C-H: C#Cc1[c]cc2cccc([N+](=O)[O-])c2c1 + [H]; 114.4
C-H: C#Cc1ccc2c[c]cc([N+](=O)[O-])c2c1 + [H]; 113.8
C-H: C#Cc1ccc2[c]ccc([N+](=O)[O-])c2c1 + [H]; 113.6
C-H: C#Cc1c[c]c2cccc([N+](=O)[O-])c2c1 + [H]; 113.6
C-H: C#Cc1[c]c2c([N+](=O)[O-])cccc2cc1 + [H]; 113.5
C-N: C#Cc1ccc2ccc[c]c2c1 + O=[N+][O-]; 69.9

### CC(=O)c1cccc(NC(=O)CS)c1

C-H: CC(=O)c1cc[c]c(NC(=O)CS)c1 + [H]; 113.5
C-H: CC(=O)c1c[c]cc(NC(=O)CS)c1 + [H]; 112.9
C-H: CC(=O)c1[c]ccc(NC(=O)CS)c1 + [H]; 112.7
C-N: CC(=O)c1c[c]ccc1 + [NH]C(=O)CS; 112.5
C-H: CC(=O)c1[c]c(NC(=O)CS)ccc1 + [H]; 112.3
N-H: CC(=O)c1cccc([N]C(=O)CS)c1 + [H]; 98.5
C-C: C[C]=O + O=C(CS)Nc1c[c]ccc1; 98.2
C-H: [CH2]C(=O)c1cccc(NC(=O)CS)c1 + [H]; 96.6
S-H: CC(=O)c1cccc(NC(=O)C[S])c1 + [H]; 87.0
C-H: CC(=O)c1cccc(NC(=O)[CH]S)c1 + [H]; 86.5
C-N: CC(=O)c1cccc([NH])c1 + O=[C]CS; 85.7
C-C: [CH3] + O=[C]c1cccc(NC(=O)CS)c1; 85.5
C-C: CC(=O)c1cccc(N[C]=O)c1 + [CH2]S; 82.0
C-S: [CH2]C(=O)Nc1cccc(C(C)=O)c1 + [SH]; 71.2

### C=C(C)CC=N

C-H: [CH]=C(C)CC=N + [H]; 112.1
C-C: C=[C]CC=N + [CH3]; 100.2
C-H: C=C(C)C[C]=N + [H]; 96.3
N-H: C=C(C)CC=[N] + [H]; 89.6
C-H: [CH2]C(=C)CC=N + [H]; 88.7
C-C: C=[C]C + [CH2]C=N; 88.1
C-H: C=C(C)[CH]C=N + [H]; 81.5
C-C: [CH2]C(=C)C + [CH]=N; 76.0

### CC(C)c1cnccc1CN

C-H: CC(C)c1cnc[c]c1CN + [H]; 112.5
C-H: CC(C)c1cn[c]cc1CN + [H]; 107.4
C-H: CC(C)c1[c]nccc1CN + [H]; 106.0
C-H: [CH2]C(C)c1cnccc1CN + [H]; 101.5
N-H: CC(C)c1cnccc1C[NH] + [H]; 100.5
C-C: C[CH]C + NCc1[c]cncc1; 99.9
C-C: CC(C)c1[c]ccnc1 + [CH2]N; 93.1
C-H: C[C](C)c1cnccc1CN + [H]; 90.8
C-H: CC(C)c1cnccc1[CH]N + [H]; 79.7
C-C: [CH3] + C[CH]c1cnccc1CN; 76.3
C-N: [CH2]c1ccncc1C(C)C + [NH2]; 74.6

### CCCC#CCOC(C)=O

C-C: [CH2]CC + [C]#CCOC(C)=O; 125.7
C-C: [C]#CCCC + [CH2]OC(C)=O; 120.9
C-H: [CH2]CCC#CCOC(C)=O + [H]; 101.3
C-H: C[CH]CC#CCOC(C)=O + [H]; 99.8
C-O: CCCC#CC[O] + C[C]=O; 99.8
C-H: [CH2]C(=O)OCC#CCCC + [H]; 98.5
C-C: CCCC#CCO[C]=O + [CH3]; 94.3
C-C: [CH3] + [CH2]CC#CCOC(C)=O; 90.7
C-H: CC[CH]C#CCOC(C)=O + [H]; 89.2
C-H: CCCC#C[CH]OC(C)=O + [H]; 87.1
C-C: [CH2]C + [CH2]C#CCOC(C)=O; 78.2
C-O: [CH2]C#CCCC + CC([O])=O; 74.4

### N=CC=Cc1ccc(N)cc1

C-C: [CH]=CC=N + Nc1cc[c]cc1; 119.8
C-H: N=CC=Cc1c[c]c(N)cc1 + [H]; 113.4
C-H: N=CC=Cc1[c]cc(N)cc1 + [H]; 112.8
C-H: N=C[C]=Cc1ccc(N)cc1 + [H]; 111.3
C-N: N=CC=Cc1cc[c]cc1 + [NH2]; 105.1
C-C: [CH]=N + [CH]=Cc1ccc(N)cc1; 104.9
C-H: N=CC=[C]c1ccc(N)cc1 + [H]; 104.8
C-H: N=[C]C=Cc1ccc(N)cc1 + [H]; 96.6
N-H: [N]=CC=Cc1ccc(N)cc1 + [H]; 91.2
N-H: [NH]c1ccc(C=CC=N)cc1 + [H]; 89.0